Heats of reaction (calculated, gas phase, 298.15 K, ±0.5 to 1 kcal/mol)

reaction	type	heat of reaction (kcal/mol)
C[Si](C)(C)C(O)Cc1ccc(C#N)cc1 + methane (C) → CC(O)[Si](C)(C)C + Cc1ccc(C#N)cc1	exchange of groups with methane	4.2
C[Si](C)(C)C(O)Cc1ccc(C#N)cc1 + chlorine (ClCl) → C[Si](C)(C)C(O)Cc1ccc(C#N)cc1Cl + hydrogen chloride (Cl)	chlorination of the aromatic ring	-28.8
C[Si](C)(C)C(O)Cc1ccc(C#N)cc1 → C[Si](C)(C)C(=O)Cc1ccc(C#N)cc1 + hydrogen ([H][H])	loss of hydrogen from the alcohol	17.7
C[Si](C)(C)C(O)Cc1ccc(C#N)cc1 + chlorine (ClCl) → C[Si](C)(C)C(O)(Cl)Cc1ccc(C#N)cc1 + hydrogen chloride (Cl)	chlorination of a saturated carbon	-35.9
C[Si](C)(C)C(O)Cc1ccc(C#N)cc1 + nitric acid (O[N+](=O)[O-]) → C[Si](C)(C)C(O)Cc1ccc(C#N)c([N+](=O)[O-])c1 + water (O)	nitration of the aromatic ring with nitric acid	-23.1
C[Si](C)(C)C(O)Cc1ccc(C#N)cc1 + chlorine (ClCl) → C[Si](C)(C)C(O)C(Cl)c1ccc(C#N)cc1 + hydrogen chloride (Cl)	chlorination of a saturated carbon	-30.9
C[Si](C)(C)C(O)Cc1ccc(C#N)cc1 + chlorine (ClCl) → C[Si](C)(C)C(O)Cc1ccc(C#N)c(Cl)c1 + hydrogen chloride (Cl)	chlorination of the aromatic ring	-27.4
C[Si](C)(C)C(O)Cc1ccc(C#N)cc1 + water (O) → C[Si](C)(C)C(O)Cc1ccc(C(N)=O)cc1	addition of water to the C≡N bond	-17.5
OCC1CCCC(C2CC2)N1 + hydrogen ([H][H]) → CC(C)C1CCCC(CO)N1	opening of the three-membered ring with hydrogen	-36.3
OCC1CCCC(C2CC2)N1 → O=CC1CCCC(C2CC2)N1 + hydrogen ([H][H])	loss of hydrogen from the alcohol	18.6
OCC1CCCC(C2CC2)N1 + chlorine (ClCl) → OCC1(Cl)CCCC(C2CC2)N1 + hydrogen chloride (Cl)	chlorination of a saturated carbon	-40.2
OCC1CCCC(C2CC2)N1 + methane (C) → CC1CCCC(C2CC2)N1 + methanol (CO)	exchange of groups with methane	6.2
OCC1CCCC(C2CC2)N1 → C=C1CCCC(C2CC2)N1 + water (O)	loss of water	4.4
OCC1CCCC(C2CC2)N1 + chlorine (ClCl) → OCC1CCCC(C2(Cl)CC2)N1 + hydrogen chloride (Cl)	chlorination of a saturated carbon	-29.6
OCC1CCCC(C2CC2)N1 + hydrogen ([H][H]) → CCCC1CCCC(CO)N1	opening of the three-membered ring with hydrogen	-34.3
N#CC(O)(CO)c1ccccc1 + methane (C) → hydrogen cyanide (C#N) + CC(O)(CO)c1ccccc1	exchange of groups with methane	4.4
N#CC(O)(CO)c1ccccc1 → N#CC(O)(C=O)c1ccccc1 + hydrogen ([H][H])	loss of hydrogen from the alcohol	21.7
N#CC(O)(CO)c1ccccc1 + nitric acid (O[N+](=O)[O-]) → N#CC(O)(CO)c1cccc([N+](=O)[O-])c1 + water (O)	nitration of the aromatic ring with nitric acid	-29.2
N#CC(O)(CO)c1ccccc1 + methane (C) → ethanol (CCO) + N#CC(O)c1ccccc1	exchange of groups with methane	10.3
N#CC(O)(CO)c1ccccc1 + chlorine (ClCl) → N#CC(O)(CO)c1ccccc1Cl + hydrogen chloride (Cl)	chlorination of the aromatic ring	-26.6
N#CC(O)(CO)c1ccccc1 + nitric acid (O[N+](=O)[O-]) → N#CC(O)(CO)c1ccccc1[N+](=O)[O-] + water (O)	nitration of the aromatic ring with nitric acid	-24.3
N#CC(O)(CO)c1ccccc1 + water (O) → NC(=O)C(O)(CO)c1ccccc1	addition of water to the C≡N bond	-24.2
N#CC(O)(CO)c1ccccc1 + chlorine (ClCl) → N#CC(O)(c1ccccc1)C(O)Cl + hydrogen chloride (Cl)	chlorination of a saturated carbon	-29.9
O=CN1CCC(C(=O)O)C1 + methanol (CO) → COC(=O)C1CCN(C=O)C1 + water (O)	esterification with methanol	-5.3
O=CN1CCC(C(=O)O)C1 + chlorine (ClCl) → O=CN1CC(C(=O)O)CC1Cl + hydrogen chloride (Cl)	chlorination of a saturated carbon	-31.4
O=CN1CCC(C(=O)O)C1 → O=CN1CCCC1 + carbon dioxide (O=C=O)	loss of carbon dioxide	-6.5
O=CN1CCC(C(=O)O)C1 + methylamine (CN) → CNC(=O)C1CCN(C=O)C1 + water (O)	condensation of the acid with methylamine	-6.9
O=CN1CCC(C(=O)O)C1 + chlorine (ClCl) → O=CN1CCC(Cl)(C(=O)O)C1 + hydrogen chloride (Cl)	chlorination of a saturated carbon	-27.0
O=CN1CCC(C(=O)O)C1 + hydrogen peroxide (OO) → O=C(O)C1CCN(C(=O)O)C1 + water (O)	oxidation of the C(=O)-H group with hydrogen peroxide	-83.6
O=CN1CCC(C(=O)O)C1 + methane (C) → CC1CCN(C=O)C1 + formic acid (O=CO)	exchange of groups with methane	7.9
CSCC(C)(C)S + methane (C) → CC(C)(C)S + dimethyl sulfide (CSC)	exchange of groups with methane	3.3
CSCC(C)(C)S + chlorine (ClCl) → CC(C)(S)CSCCl + hydrogen chloride (Cl)	chlorination of a saturated carbon	-27.8
CSCC(C)(C)S + hydrogen peroxide (OO) → CS(=O)CC(C)(C)S + water (O)	oxidation of the sulfur atom with hydrogen peroxide	-51.7
CSCC(C)(C)S + chlorine (ClCl) → CSCC(C)(S)CCl + hydrogen chloride (Cl)	chlorination of a saturated carbon	-28.7
CSCC(C)(C)S + methane (C) → ethane (CC) + CSCC(C)S	exchange of groups with methane	4.9
COC(=O)c1cc(F)cnc1[N+](=O)[O-] + 3 hydrogen ([H][H]) → COC(=O)c1cc(F)cnc1N + 2 water (O)	reduction of the nitro group with hydrogen	-126.4
COC(=O)c1cc(F)cnc1[N+](=O)[O-] + chlorine (ClCl) → COC(=O)c1c([N+](=O)[O-])ncc(F)c1Cl + hydrogen chloride (Cl)	chlorination of the aromatic ring	-23.4
COC(=O)c1cc(F)cnc1[N+](=O)[O-] + chlorine (ClCl) → O=C(OCCl)c1cc(F)cnc1[N+](=O)[O-] + hydrogen chloride (Cl)	chlorination of a saturated carbon	-27.0
COC(=O)c1cc(F)cnc1[N+](=O)[O-] + nitric acid (O[N+](=O)[O-]) → COC(=O)c1cc(F)c([N+](=O)[O-])nc1[N+](=O)[O-] + water (O)	nitration of the aromatic ring with nitric acid	-19.1
COC(=O)c1cc(F)cnc1[N+](=O)[O-] + water (O) → methanol (CO) + O=C(O)c1cc(F)cnc1[N+](=O)[O-]	hydrolysis of the C(=O)-O bond	6.3
COC(=O)c1cc(F)cnc1[N+](=O)[O-] + methane (C) → methyl formate (COC=O) + Cc1cc(F)cnc1[N+](=O)[O-]	exchange of groups with methane	3.7
COC(=O)c1cc(F)cnc1[N+](=O)[O-] + nitric acid (O[N+](=O)[O-]) → COC(=O)c1c([N+](=O)[O-])ncc(F)c1[N+](=O)[O-] + water (O)	nitration of the aromatic ring with nitric acid	-16.2
COC(=O)c1cc(F)cnc1[N+](=O)[O-] + chlorine (ClCl) → COC(=O)c1cc(F)c(Cl)nc1[N+](=O)[O-] + hydrogen chloride (Cl)	chlorination of the aromatic ring	-27.3
CS(=O)(=O)N1CCN(CO)CC1 + chlorine (ClCl) → CS(=O)(=O)N1CCN(C(O)Cl)CC1 + hydrogen chloride (Cl)	chlorination of a saturated carbon	-35.9
CS(=O)(=O)N1CCN(CO)CC1 → CS(=O)(=O)N1CCN(C=O)CC1 + hydrogen ([H][H])	loss of hydrogen from the alcohol	2.4
CS(=O)(=O)N1CCN(CO)CC1 + chlorine (ClCl) → O=S(=O)(CCl)N1CCN(CO)CC1 + hydrogen chloride (Cl)	chlorination of a saturated carbon	-23.2
CC(C)COC(=O)c1cccc(C=O)c1 + hydroxylamine (NO) → CC(C)COC(=O)c1cccc(C=NO)c1 + water (O)	oxime formation	-12.5
CC(C)COC(=O)c1cccc(C=O)c1 + chlorine (ClCl) → CC(C)COC(=O)c1cccc(C=O)c1Cl + hydrogen chloride (Cl)	chlorination of the aromatic ring	-21.8
CC(C)COC(=O)c1cccc(C=O)c1 + hydrogen ([H][H]) → CC(C)COC(=O)c1cccc(CO)c1	hydrogenation of the C=O bond	-14.1
CC(C)COC(=O)c1cccc(C=O)c1 + chlorine (ClCl) → CC(C)C(Cl)OC(=O)c1cccc(C=O)c1 + hydrogen chloride (Cl)	chlorination of a saturated carbon	-30.4
CC(C)COC(=O)c1cccc(C=O)c1 + water (O) → CC(C)CO + O=Cc1cccc(C(=O)O)c1	hydrolysis of the C(=O)-O bond	5.3
CC(C)COC(=O)c1cccc(C=O)c1 + hydrogen peroxide (OO) → CC(C)COC(=O)c1cccc(C(=O)O)c1 + water (O)	oxidation of the C(=O)-H group with hydrogen peroxide	-87.1
CC(C)COC(=O)c1cccc(C=O)c1 + water (O) → CC(C)COC(=O)c1cccc(C(O)O)c1	hydration of the carbonyl group	-3.6
CC(C)COC(=O)c1cccc(C=O)c1 + nitric acid (O[N+](=O)[O-]) → CC(C)COC(=O)c1cc(C=O)ccc1[N+](=O)[O-] + water (O)	nitration of the aromatic ring with nitric acid	-22.7
COC(=O)c1cccc(C=CCNC(C)=O)c1 + chlorine (ClCl) → COC(=O)c1cccc(C=CC(Cl)NC(C)=O)c1 + hydrogen chloride (Cl)	chlorination of a saturated carbon	-30.2
COC(=O)c1cccc(C=CCNC(C)=O)c1 + chlorine (ClCl) → COC(=O)c1cccc(C=CCNC(C)=O)c1Cl + hydrogen chloride (Cl)	chlorination of the aromatic ring	-23.1
COC(=O)c1cccc(C=CCNC(C)=O)c1 + nitric acid (O[N+](=O)[O-]) → COC(=O)c1cc(C=CCNC(C)=O)ccc1[N+](=O)[O-] + water (O)	nitration of the aromatic ring with nitric acid	-23.8
COC(=O)c1cccc(C=CCNC(C)=O)c1 + nitric acid (O[N+](=O)[O-]) → COC(=O)c1cc(C=CCNC(C)=O)cc([N+](=O)[O-])c1 + water (O)	nitration of the aromatic ring with nitric acid	-29.4
COC(=O)c1cccc(C=CCNC(C)=O)c1 + hydrogen bromide (Br) → COC(=O)c1cccc(CC(Br)CNC(C)=O)c1	addition of hydrogen bromide to the C=C bond	-17.0
COC(=O)c1cccc(C=CCNC(C)=O)c1 + hydrogen chloride (Cl) → COC(=O)c1cccc(CC(Cl)CNC(C)=O)c1	addition of hydrogen chloride to the C=C bond	-16.1
COC(=O)c1cccc(C=CCNC(C)=O)c1 + bromine (BrBr) → COC(=O)c1cccc(C(Br)C(Br)CNC(C)=O)c1	addition of bromine to the C=C bond	-26.6
COC(=O)c1cccc(C=CCNC(C)=O)c1 + chlorine (ClCl) → COC(=O)c1cc(C=CCNC(C)=O)ccc1Cl + hydrogen chloride (Cl)	chlorination of the aromatic ring	-23.8
C=CCN=CC=Cc1ccc(Cl)cc1 + nitric acid (O[N+](=O)[O-]) → C=CCN=CC=Cc1ccc(Cl)cc1[N+](=O)[O-] + water (O)	nitration of the aromatic ring with nitric acid	-25.1
C=CCN=CC=Cc1ccc(Cl)cc1 + bromine (BrBr) → C=CCN=CC(Br)C(Br)c1ccc(Cl)cc1	addition of bromine to the C=C bond	-20.7
C=CCN=CC=Cc1ccc(Cl)cc1 + water (O) → CC(O)CN=CC=Cc1ccc(Cl)cc1	addition of water to the C=C bond	-15.4
C=CCN=CC=Cc1ccc(Cl)cc1 + hydrogen chloride (Cl) → C=CCN=CC(Cl)Cc1ccc(Cl)cc1	addition of hydrogen chloride to the C=C bond	-8.5
C=CCN=CC=Cc1ccc(Cl)cc1 + hydrogen ([H][H]) → C=CCN=CCCc1ccc(Cl)cc1	hydrogenation of the C=C bond	-22.8
C=CCN=CC=Cc1ccc(Cl)cc1 + nitric acid (O[N+](=O)[O-]) → C=CCN=CC=Cc1ccc(Cl)c([N+](=O)[O-])c1 + water (O)	nitration of the aromatic ring with nitric acid	-22.8
C=CCN=CC=Cc1ccc(Cl)cc1 + 1,3-butadiene (C=CC=C) → Clc1ccc(C=CC=NCC2CC=CCC2)cc1	Diels-Alder reaction with 1,3-butadiene	-40.7
C=CCN=CC=Cc1ccc(Cl)cc1 + hydrogen ([H][H]) → CCCN=CC=Cc1ccc(Cl)cc1	hydrogenation of the C=C bond	-31.1
C=CC(=O)CC(=O)OC + chlorine (ClCl) → C=CC(=O)C(Cl)C(=O)OC + hydrogen chloride (Cl)	chlorination of a saturated carbon	-23.2
C=CC(=O)CC(=O)OC + chlorine (ClCl) → C=CC(=O)CC(=O)OCCl + hydrogen chloride (Cl)	chlorination of a saturated carbon	-28.0
C=CC(=O)CC(=O)OC + methane (C) → C=CC(C)=O + methyl acetate (COC(C)=O)	exchange of groups with methane	-0.2
C=CC(=O)CC(=O)OC + hydrogen bromide (Br) → COC(=O)CC(=O)CCBr	addition of hydrogen bromide to the C=C bond	-16.3
C=CC(=O)CC(=O)OC + bromine (BrBr) → COC(=O)CC(=O)C(Br)CBr	addition of bromine to the C=C bond	-26.1
C=CC(=O)CC(=O)OC + hydroxylamine (NO) → C=CC(CC(=O)OC)=NO + water (O)	oxime formation	-12.6
C=CC(=O)CC(=O)OC + hydrogen chloride (Cl) → COC(=O)CC(=O)C(C)Cl	addition of hydrogen chloride to the C=C bond	-15.0
C=CC(=O)CC(=O)OC + water (O) → C=CC(O)(O)CC(=O)OC	hydration of the carbonyl group	-7.6
NCC=CC(=O)CC=O + methylamine (CN) → CN=C(C=CCN)CC=O + water (O)	imine formation with methylamine	-0.8
NCC=CC(=O)CC=O + methanol (CO) → COC(O)CC(=O)C=CCN	addition of methanol to the carbonyl group	-14.5
NCC=CC(=O)CC=O + methanol (CO) → COC(O)(C=CCN)CC=O	addition of methanol to the carbonyl group	-8.0
NCC=CC(=O)CC=O + water (O) → NCC(O)CC(=O)CC=O	addition of water to the C=C bond	-13.0
NCC=CC(=O)CC=O + hydrogen chloride (Cl) → NCC(Cl)CC(=O)CC=O	addition of hydrogen chloride to the C=C bond	-14.5
NCC=CC(=O)CC=O + hydrogen peroxide (OO) → NCC=CC(=O)CC(=O)O + water (O)	oxidation of the C(=O)-H group with hydrogen peroxide	-88.8
NCC=CC(=O)CC=O + hydroxylamine (NO) → NCC=CC(=O)CC=NO + water (O)	oxime formation	-13.0
NCC=CC(=O)CC=O + hydrogen chloride (Cl) → NCCC(Cl)C(=O)CC=O	addition of hydrogen chloride to the C=C bond	-13.7